# Computed reaction thermochemistry (isolated molecules, 298.15 K, ±0.5 to 1.2 kcal/mol)

reaction: ΔH (kcal/mol), Gibbs energy of reaction (kcal/mol)
Nc1nc(=O)[nH]cc1Oc1ccccc1 + O[N+](=O)[O-] ⇌ Nc1nc(=O)[nH]c([N+](=O)[O-])c1Oc1ccccc1 + O: -22.0, -20.3
Nc1nc(=O)[nH]cc1Oc1ccccc1 + ClCl ⇌ Nc1nc(=O)[nH]cc1Oc1cccc(Cl)c1 + Cl: -28.9, -28.0
O=S(=O)(c1nc(Oc2cc(Cl)ncc2Cl)c[nH]1)C1CNCNC1 + ClCl ⇌ O=S(=O)(c1nc(Oc2cc(Cl)ncc2Cl)c[nH]1)C1CNCNC1Cl + Cl: -32.7, -31.8
O=S(=O)(c1nc(Oc2cc(Cl)ncc2Cl)c[nH]1)C1CNCNC1 + ClCl ⇌ O=S(=O)(c1nc(Oc2cc(Cl)nc(Cl)c2Cl)c[nH]1)C1CNCNC1 + Cl: -28.0, -27.3
C#CCc1ncccc1B(O)O + ClCl ⇌ C#CCc1ncc(Cl)cc1B(O)O + Cl: -28.5, -28.0
C#CCc1ncccc1B(O)O + [H][H] ⇌ C=CCc1ncccc1B(O)O: -40.6, -31.6
COC(=O)c1ccc(O)nc1 + C ⇌ COC=O + Cc1ccc(O)nc1: 10.3, 7.8
COC(=O)c1ccc(O)nc1 + O[N+](=O)[O-] ⇌ COC(=O)c1cnc(O)c([N+](=O)[O-])c1 + O: -26.1, -24.2
OCCC1=CCC1 ⇌ C=CC1=CCC1 + O: 5.5, -5.4
OCCC1=CCC1 + [H][H] ⇌ OCCC1CCC1: -29.2, -20.4
N#CC(O)(CCl)c1cccs1 + ClCl ⇌ N#CC(O)(CCl)c1sccc1Cl + Cl: -26.7, -25.9
N#CC(O)(CCl)c1cccs1 + O ⇌ NC(=O)C(O)(CCl)c1cccs1: -25.5, -13.8